Geometry, computed (isolated molecules, Å, at the energy minimum)

55
C18H35NO
C 3.761 1.188 0.401
H -2.174 -3.595 -1.144
C -2.817 0.761 -1.468
H 5.150 2.727 1.013
H 0.129 -3.844 -0.815
C 0.281 -1.756 -1.281
H 2.922 5.051 2.927
H -1.299 -2.379 -2.581
H 3.962 3.252 -0.169
C -1.116 -1.569 -1.856
H -4.984 -0.508 -2.524
C 3.542 4.655 2.123
H -2.344 -2.758 1.764
H -1.839 -4.294 1.077
H -0.311 -1.681 1.261
C -3.312 -0.651 -1.145
H -2.066 1.068 -0.741
C -0.336 -2.740 1.002
H 2.090 1.611 -0.874
C 4.099 2.639 0.728
C -4.149 -1.178 -2.314
H 3.367 5.264 1.234
H 4.393 0.828 -0.414
C 1.974 -0.419 -0.277
C 1.403 1.569 1.151
H 4.587 4.775 2.410
H -4.559 -2.165 -2.097
H -5.001 0.149 -0.072
H 3.402 2.612 2.745
H -2.386 0.838 -2.465
H 1.556 0.954 2.045
C 1.741 3.021 1.470
H -4.603 -1.489 0.418
H -3.542 -1.251 -3.218
H 1.110 3.389 2.281
H 1.523 3.643 0.594
H 3.978 0.562 1.273
H -3.575 -0.149 0.936
H -3.656 1.455 -1.427
H -1.089 -0.635 -2.410
O 0.628 -0.513 -0.692
H -3.551 -2.993 -0.267
H 2.150 -1.030 0.619
C 3.212 3.198 1.838
C -1.790 -3.210 0.939
H 0.172 -3.278 1.804
H 1.498 -3.046 -0.091
C -4.174 -0.537 0.112
C -2.476 -2.867 -0.381
H 0.354 1.467 0.871
H 2.637 -0.791 -1.070
N -2.154 -1.517 -0.840
C 0.435 -2.925 -0.306
C 2.289 1.029 0.033
H 0.957 -1.936 -2.131

Structure: CC(C)(C)N1CCCC[C@H](OC[C@@H]2CC[C@@H](C)CC2)C1

22
C7H9NO5
O -1.986 2.762 -1.972
H 2.620 -3.928 0.859
H 0.950 -4.374 1.311
O 1.081 -2.703 0.194
C 0.162 0.212 -0.339
H -2.052 2.476 2.345
H 1.777 -3.014 2.121
O 0.082 0.157 0.882
C 1.108 -0.729 -1.069
H -0.359 0.981 -2.279
C -2.040 2.626 0.352
H -0.984 1.326 1.517
N -1.653 2.096 1.505
H -2.591 3.408 -1.546
H 0.534 -1.314 -1.788
O 2.908 -1.404 0.369
C 1.654 -3.559 1.190
H 1.842 -0.135 -1.611
O -2.847 3.545 0.231
C -0.565 1.110 -1.224
C -1.464 2.089 -0.952
C 1.822 -1.626 -0.097

Structure: COC(=O)CC(=O)/C=C(/O)C(N)=O

22
C7H9NO5
C -0.167 -0.127 -0.226
H 0.786 -1.999 -0.565
O -0.586 -2.764 1.359
O 2.400 2.560 -2.339
N 1.671 4.255 -1.013
C -0.219 -1.583 -0.633
H 1.332 0.369 -1.779
H -0.456 1.917 0.709
H 2.243 4.930 -1.484
C -1.462 -3.435 2.274
H -0.840 -3.722 3.114
C 0.720 0.741 -0.973
C 1.707 2.974 -1.432
H -2.253 -2.762 2.591
H -0.548 -1.641 -1.669
O -0.864 0.293 0.701
H 1.063 4.530 -0.264
O 0.090 2.637 0.304
O -2.331 -2.564 -0.044
C 0.793 2.055 -0.664
H -1.901 -4.309 1.801
C -1.180 -2.353 0.232

Structure: COC(=O)CC(=O)/C=C(\O)C(N)=O

19
C6H11NO
H 1.215 -0.219 -2.992
C -1.763 0.732 -1.463
C 0.704 -0.444 1.687
O 0.250 0.150 0.568
H -2.502 -0.040 -1.241
C -0.419 0.115 -1.703
C 0.150 -0.699 -0.585
H 1.135 -1.092 -0.830
H -1.728 1.401 -0.605
H -2.098 1.293 -2.332
C 0.243 0.236 -2.854
H 1.426 1.372 2.529
H 1.158 0.075 3.712
C 0.776 0.544 2.810
H -0.213 0.954 3.005
H -0.174 0.786 -3.686
H 1.329 -1.945 2.620
N 1.008 -1.677 1.696
H -0.496 -1.543 -0.337

Structure: C=C(C)COC(C)=N

32
C10H17N3O2
C -1.835 0.635 2.112
N -0.400 -1.653 -2.167
H -2.031 -2.211 -0.992
H 1.623 1.179 2.667
H -0.082 1.416 0.096
H -2.137 1.518 1.543
C -1.212 -0.393 -0.163
H -0.986 -1.127 -2.804
H 1.861 0.892 -3.669
C -1.056 -1.740 -0.866
N 2.336 1.286 -2.876
N 0.747 0.341 -1.430
H 1.339 -0.904 -3.010
H -1.283 -1.395 1.747
H -2.843 -0.958 1.090
H -0.458 -2.413 -0.244
C 1.636 1.361 -1.681
H -2.586 0.503 2.895
H 2.082 0.069 0.703
H -1.896 0.218 -0.762
O 0.171 -0.170 3.379
C 0.119 0.366 -0.108
H 2.795 2.159 -3.074
H 0.966 -1.215 1.148
O 1.823 2.277 -0.899
C 0.801 0.564 2.318
C 0.869 -0.985 -2.037
C 1.055 -0.138 1.001
H 1.510 -1.617 -1.412
C -1.820 -0.602 1.222
H -0.577 1.798 3.468
C -0.531 0.938 2.806

Structure: NC(=O)N1CNC[C@H]2CC[C@H]3O[C@H]3C[C@H]21

17
C5H5F2NO4
F 1.208 -1.882 2.364
C 0.744 -0.622 -0.210
H 1.771 -0.751 -0.555
C -1.515 0.169 -0.843
H 0.271 1.197 -1.298
O -2.078 -0.491 -0.041
F 2.902 -0.601 1.851
O 0.230 1.124 1.351
O -3.518 1.326 -1.332
O -1.808 1.679 -2.637
H 1.498 -0.075 3.177
H 0.338 -1.623 -0.058
C -0.067 0.167 -1.219
C 1.599 -0.595 2.227
H 0.014 -0.262 -2.218
C 0.782 0.076 1.124
N -2.371 1.162 -1.682

Structure: O=C(CCC(=O)[N+](=O)[O-])C(F)F